Bond dissociation enthalpy by substituent, calculated (gas phase, 298.15 K, ±2 kJ/mol)

| substituent | molecule | product | bond dissociation enthalpy (kJ/mol) |
| --- | --- | --- | --- |
| amino | CC(=O)Nc1cccc(NC(=O)CN)c1 | CC(=O)Nc1cccc([NH])c1 + NC[C]=O | 360 |
| methylsulfonyl | CC(=O)Nc1cccc(NC(=O)CS(C)(=O)=O)c1 | CC(=O)Nc1cccc([NH])c1 + CS(=O)(=O)C[C]=O | 374 |
| cyano | CC(=O)Nc1cccc(NC(=O)CC#N)c1 | CC(=O)Nc1cccc([NH])c1 + N#CC[C]=O | 368 |
| aminomethyl | CC(=O)Nc1cccc(NC(=O)CCN)c1 | CC(=O)Nc1cccc([NH])c1 + NCC[C]=O | 363 |
| fluoro | CC(=O)Nc1cccc(NC(=O)CF)c1 | CC(=O)Nc1cccc([NH])c1 + O=[C]CF | 368 |
| trifluoromethyl | CC(=O)Nc1cccc(NC(=O)CC(F)(F)F)c1 | CC(=O)Nc1cccc([NH])c1 + O=[C]CC(F)(F)F | 357 |
| carbamoyl | CC(=O)Nc1cccc(NC(=O)CC(N)=O)c1 | CC(=O)Nc1cccc([NH])c1 + NC(=O)C[C]=O | 366 |
| acetyl | CC(=O)CC(=O)Nc1cccc(NC(C)=O)c1 | CC(=O)C[C]=O + CC(=O)Nc1cccc([NH])c1 | 365 |

| substituent | molecule | product | bond dissociation enthalpy (kJ/mol) |
| --- | --- | --- | --- |
| acetamido | CC(=O)Nc1cccc(C)c1 | CC(=O)Nc1[c]c(C)ccc1 + [H] | 473 |
| bromo | Cc1cccc(Br)c1 | Cc1[c]c(Br)ccc1 + [H] | 476 |
| formyl | Cc1cccc(C=O)c1 | Cc1[c]c(C=O)ccc1 + [H] | 473 |
| acetyl | CC(=O)c1cccc(C)c1 | CC(=O)c1[c]c(C)ccc1 + [H] | 468 |
| carbamoyl | Cc1cccc(C(N)=O)c1 | Cc1[c]c(C(N)=O)ccc1 + [H] | 463 |
| cyano | Cc1cccc(C#N)c1 | Cc1[c]c(C#N)ccc1 + [H] | 478 |
| methoxycarbonyl | COC(=O)c1cccc(C)c1 | COC(=O)c1[c]c(C)ccc1 + [H] | 475 |
| methylthio | CSc1cccc(C)c1 | CSc1[c]c(C)ccc1 + [H] | 465 |

| substituent | molecule | product | bond dissociation enthalpy (kJ/mol) |
| --- | --- | --- | --- |
| carbamoyl | COCOC(=O)NCC(N)=O | CO[CH]OC(=O)NCC(N)=O + [H] | 414 |
| methoxy | COCNC(=O)OCOC | CO[CH]OC(=O)NCOC + [H] | 414 |
| nitro | COCOC(=O)NC[N+](=O)[O-] | CO[CH]OC(=O)NC[N+](=O)[O-] + [H] | 416 |
| bromo | COCOC(=O)NCBr | CO[CH]OC(=O)NCBr + [H] | 411 |
| H | CNC(=O)OCOC | CNC(=O)O[CH]OC + [H] | 409 |
| methoxycarbonyl | COCOC(=O)NCC(=O)OC | CO[CH]OC(=O)NCC(=O)OC + [H] | 410 |
| tert-butyl | COCOC(=O)NCC(C)(C)C | CO[CH]OC(=O)NCC(C)(C)C + [H] | 414 |
| formyl | COCOC(=O)NCC=O | CO[CH]OC(=O)NCC=O + [H] | 414 |